Weakest bonds of unstable molecules (computed, isolated molecules, 298.15 K, ±1.8 kJ/mol):

molecule: weakest bond, bond dissociation enthalpy (kJ/mol)
- CCC=CCOO: O-O, 188